Reaction energies, computed (isolated molecules, 298.15 K, ±0.6 kcal/mol)

reaction: type, heat of reaction (kcal/mol), Gibbs energy of reaction (kcal/mol)
- O=C(O)CC=CCS + BrBr ⇌ O=C(O)CC(Br)C(Br)CS: addition of bromine to the C=C bond, -28.4, -15.8
- O=C(O)CC=CCS + C ⇌ CCC=CCS + O=CO: exchange of groups with methane, 9.0, 7.0